Enthalpies of isomers (calculated, gas phase, 298.15 K, ±0.2 kcal/mol):

C9H19NO3:

| isomer | ΔH relative to the lowest isomer listed (kcal/mol) |
| --- | --- |
| CCO[C@H]1COC[C@@H](N(C)C)OC1 | 1.6 |
| CCO[C@H]1COC[C@H](N(C)C)OC1 | 0.0 |

C7H15N:

| isomer | ΔH relative to the lowest isomer listed (kcal/mol) |
| --- | --- |
| CC[C@H]1CCC[C@H]1N | 0.1 |
| CC[C@H]1CCC[C@@H]1N | 0.0 |